## Calculated effects of one substituent (gas phase, 298.15 K, machine-learned potential, ±0.5 kcal/mol)

### Bond dissociation enthalpy

substituent: molecule, product, bond dissociation enthalpy (kcal/mol)
tert-butyl: C=C(C)c1ccnc(C(C)(C)C)n1, C=C(C)c1c[c]nc(C(C)(C)C)n1 + [H], 105.8
ethyl: C=C(C)c1ccnc(CC)n1, C=C(C)c1c[c]nc(CC)n1 + [H], 106.2
methoxymethyl: C=C(C)c1ccnc(COC)n1, C=C(C)c1c[c]nc(COC)n1 + [H], 106.4
H: C=C(C)c1ccncn1, C=C(C)c1c[c]ncn1 + [H], 106.7
dihydroxyboryl: C=C(C)c1ccnc(B(O)O)n1, C=C(C)c1c[c]nc(B(O)O)n1 + [H], 106.8
fluoromethyl: C=C(C)c1ccnc(CF)n1, C=C(C)c1c[c]nc(CF)n1 + [H], 106.9
formyl: C=C(C)c1ccnc(C=O)n1, C=C(C)c1c[c]nc(C=O)n1 + [H], 107.1

4-nitrophenyl: O=C(O)C(=O)Cc1ccc([N+](=O)[O-])cc1, O=[C]C(=O)O + [CH2]c1ccc([N+](=O)[O-])cc1, 73.9
4-chlorophenyl: O=C(O)C(=O)Cc1ccc(Cl)cc1, O=[C]C(=O)O + [CH2]c1ccc(Cl)cc1, 75.1
4-fluorophenyl: O=C(O)C(=O)Cc1ccc(F)cc1, O=[C]C(=O)O + [CH2]c1ccc(F)cc1, 75.6
4-methoxyphenyl: COc1ccc(CC(=O)C(=O)O)cc1, [CH2]c1ccc(OC)cc1 + O=[C]C(=O)O, 75.7
formyl: O=CCC(=O)C(=O)O, [CH2]C=O + O=[C]C(=O)O, 78.4
amino: NCC(=O)C(=O)O, [CH2]N + O=[C]C(=O)O, 80.7
methoxy: COCC(=O)C(=O)O, [CH2]OC + O=[C]C(=O)O, 81.5
chloro: O=C(O)C(=O)CCl, O=[C]C(=O)O + [CH2]Cl, 81.8
oxiranyl: O=C(O)C(=O)CC1CO1, O=[C]C(=O)O + [CH2]C1CO1, 84.5
fluoro: O=C(O)C(=O)CF, O=[C]C(=O)O + [CH2]F, 84.5
trifluoromethyl: O=C(O)C(=O)CC(F)(F)F, O=[C]C(=O)O + [CH2]C(F)(F)F, 85.9
methylsulfonyl: CS(=O)(=O)CC(=O)C(=O)O, [CH2]S(C)(=O)=O + O=[C]C(=O)O, 86.7
silyl: O=C(O)C(=O)C[SiH3], O=[C]C(=O)O + [CH2][SiH3], 87.6
tert-butyl: CC(C)(C)CC(=O)C(=O)O, [CH2]C(C)(C)C + O=[C]C(=O)O, 88.1
ethyl: CCCC(=O)C(=O)O, [CH2]CC + O=[C]C(=O)O, 88.4
propargyl: C#CCCC(=O)C(=O)O, C#CC[CH2] + O=[C]C(=O)O, 88.4
H: pyruvic acid (CC(=O)C(=O)O), [CH3] + O=[C]C(=O)O, 88.9
carboxymethyl: O=C(O)CCC(=O)C(=O)O, [CH2]CC(=O)O + O=[C]C(=O)O, 88.9
hydroxymethyl: O=C(O)C(=O)CCO, O=[C]C(=O)O + [CH2]CO, 89.2
2-hydroxyethyl: O=C(O)C(=O)CCCO, O=[C]C(=O)O + [CH2]CCO, 90.1

### Hydrolysis of the C(=O)-O bond with O

substituent: molecule, product, reaction enthalpy (kcal/mol)
phosphonooxy: O=C(COP(=O)(O)O)OCC(F)(F)F, O=C(O)COP(=O)(O)O + OCC(F)(F)F, 1.0
acetamido: CC(=O)NCC(=O)OCC(F)(F)F, CC(=O)NCC(=O)O + OCC(F)(F)F, 1.1
nitro: O=C(C[N+](=O)[O-])OCC(F)(F)F, O=C(O)C[N+](=O)[O-] + OCC(F)(F)F, 1.1
cyano: N#CCC(=O)OCC(F)(F)F, N#CCC(=O)O + OCC(F)(F)F, 1.2
fluoro: O=C(CF)OCC(F)(F)F, O=C(O)CF + OCC(F)(F)F, 1.3
formyl: O=CCC(=O)OCC(F)(F)F, O=CCC(=O)O + OCC(F)(F)F, 1.4
chloro: O=C(CCl)OCC(F)(F)F, O=C(O)CCl + OCC(F)(F)F, 1.5
nitroamino: O=C(CN[N+](=O)[O-])OCC(F)(F)F, O=C(O)CN[N+](=O)[O-] + OCC(F)(F)F, 1.5
acetyl: CC(=O)CC(=O)OCC(F)(F)F, CC(=O)CC(=O)O + OCC(F)(F)F, 1.6
amino: NCC(=O)OCC(F)(F)F, NCC(=O)O + OCC(F)(F)F, 1.6
ethynyl: C#CCC(=O)OCC(F)(F)F, C#CCC(=O)O + OCC(F)(F)F, 1.6
methoxy: COCC(=O)OCC(F)(F)F, COCC(=O)O + OCC(F)(F)F, 1.7
methylsulfonyl: CS(=O)(=O)CC(=O)OCC(F)(F)F, CS(=O)(=O)CC(=O)O + OCC(F)(F)F, 1.7
aminomethyl: NCCC(=O)OCC(F)(F)F, NCCC(=O)O + OCC(F)(F)F, 1.7
azidocarbonyl: [N-]=[N+]=NC(=O)CC(=O)OCC(F)(F)F, OCC(F)(F)F + [N-]=[N+]=NC(=O)CC(=O)O, 1.8
vinyl: C=CCC(=O)OCC(F)(F)F, C=CCC(=O)O + OCC(F)(F)F, 1.8
mercapto: O=C(CS)OCC(F)(F)F, O=C(O)CS + OCC(F)(F)F, 1.8
bromo: O=C(CBr)OCC(F)(F)F, O=C(O)CBr + OCC(F)(F)F, 1.9
ethyl: CCCC(=O)OCC(F)(F)F, CCCC(=O)O + OCC(F)(F)F, 1.9
benzyl: O=C(CCc1ccccc1)OCC(F)(F)F, O=C(O)CCc1ccccc1 + OCC(F)(F)F, 1.9